Calculated acidities of CC(=O)c1nc(Cc2ccccc2)cs1 (isolated molecules, 298.15 K, ±3 kJ/mol)

| ion formed | atom | deprotonation enthalpy (kJ/mol) |
| --- | --- | --- |
| [CH2-]C(=O)c1nc(Cc2ccccc2)cs1 | C | 1488.7 |